# Reaction thermochemistry (calculated, isolated molecules, 298.15 K, ±0.03 eV)

reaction	type	ΔH (eV)	Gibbs energy of reaction (eV)
CC(C)(C)c1nc(S)[nH]c1[N+](=O)[O-] + O (water) -> CC(C)(C)c1c[nH]c(S)n1 + O[N+](=O)[O-] (nitric acid)	reverse of the nitration of the aromatic ring with nitric acid	1.171	1.065